Computed tautomeric equilibria (gas phase, 298.15 K, ±0.3 to 0.7 kcal/mol)

tautomer A: tautomer B; ΔH (A to B) (kcal/mol); ΔG (A to B) (kcal/mol)
- O=C1CC=c2ccc(=C3CC3)cc2N1: Oc1ccc2ccc(C3CC3)cc2n1; -32.3; -30.9
- OC1=Nc2cc(=C3CC3)ccc2=CC1: Oc1ccc2ccc(C3CC3)cc2n1; -41.4; -40.4
- O=c1ccc2ccc(C3CC3)cc2[nH]1: Oc1ccc2ccc(C3CC3)cc2n1; 3.0; 3.2
- O=C1CC=c2ccc(C3CC3)cc2=N1: Oc1ccc2ccc(C3CC3)cc2n1; -34.2; -33.2
- COC(O)=COC(=O)C(N)N: COC(=O)COC(=O)C(N)N; -28.3; -28.4
- COC(=O)COC(O)=C(N)N: COC(=O)COC(=O)C(N)N; -22.4; -22.7
- COC(O)=COC(O)=C(N)N: COC(=O)COC(=O)C(N)N; -50.4; -50.3
- COC(=O)COC(O)C(=N)N: COC(=O)COC(=O)C(N)N; -9.8; -10.0
- CC(=CO)CS: CC(C=O)CS; -7.2; -6.4
- CC(O)=CC(C)(O)C#N: CC(=O)CC(C)(O)C#N; -11.9; -12.0
- C=C(O)CC(C)(O)C#N: CC(=O)CC(C)(O)C#N; -12.1; -12.6
- N#CCC(O)=Nc1cccc(CN)c1: N#CCC(=O)Nc1cccc(CN)c1; -13.1; -13.4
- N#CC=C(O)Nc1cccc(CN)c1: N#CCC(=O)Nc1cccc(CN)c1; -15.1; -15.2
- S=C1CC=CC(Cc2ccccc2)=C1Cl: Sc1cccc(Cc2ccccc2)c1Cl; -25.8; -25.9
- S=C1CC=CC(=Cc2ccccc2)C1Cl: Sc1cccc(Cc2ccccc2)c1Cl; -28.3; -28.7
- SC1=C(Cl)C(=Cc2ccccc2)C=CC1: Sc1cccc(Cc2ccccc2)c1Cl; -22.8; -22.9
- SC1=C(Cl)C(=Cc2ccccc2)CC=C1: Sc1cccc(Cc2ccccc2)c1Cl; -26.1; -26.4
- COCN(C)C(O)=CS(C)=O: COCN(C)C(=O)CS(C)=O; -12.3; -13.2
- CCNC(=O)C=C(O)O: CCNC(=O)CC(=O)O; -8.5; -9.3
- CCNC(O)=CC(=O)O: CCNC(=O)CC(=O)O; -6.4; -6.8
- CCN=C(O)C=C(O)O: CCNC(=O)CC(=O)O; -23.1; -23.9
- CCN=C(O)CC(=O)O: CCNC(=O)CC(=O)O; -14.3; -14.7